Conformers (computed, gas phase, atoms numbered as in the SMILES, hydrogens last, from a machine-learned potential, ±0.004 eV)

**CS(=O)(=O)CC(O)(O)S(C)(=O)=O**

conformer,shape,relative energy (eV)
1,C1-S2-C5-C6 -78°; S2-C5-C6-O7 -61°; C5-C6-O7-H18 49°; C5-C6-O8-H19 165°; C5-C6-S9-C10 90°; hydrogen bond O7-H···O4 1.86 Å; hydrogen bond O8-H···O12 2.17 Å,0.000
2,C1-S2-C5-C6 -88°; S2-C5-C6-O7 -44°; C5-C6-O7-H18 36°; C5-C6-O8-H19 108°; C5-C6-S9-C10 168°; hydrogen bond O7-H···O3 1.79 Å,0.127
3,C1-S2-C5-C6 -74°; S2-C5-C6-O7 -57°; C5-C6-O7-H18 37°; C5-C6-O8-H19 -178°; C5-C6-S9-C10 -59°; hydrogen bond O7-H···O3 1.84 Å,0.165
4,C1-S2-C5-C6 -180°; S2-C5-C6-O7 -65°; C5-C6-O7-H18 39°; C5-C6-O8-H19 -39°; C5-C6-S9-C10 180°; hydrogen bond O7-H···O3 2.01 Å; hydrogen bond O8-H···O4 2.01 Å,0.175

**COC(CN)(OC)OC(F)(F)F**

conformer,shape,relative energy (eV)
1,C1-O2-C3-C4 -57°; O2-C3-C4-N5 -172°; C3-C4-N5-H18 60°; O2-C3-O6-C7 56°; O2-C3-O8-C9 35°,0.000
2,C1-O2-C3-C4 -63°; O2-C3-C4-N5 -50°; C3-C4-N5-H18 49°; O2-C3-O6-C7 56°; O2-C3-O8-C9 172°,0.016
3,C1-O2-C3-C4 -173°; O2-C3-C4-N5 -39°; C3-C4-N5-H18 47°; O2-C3-O6-C7 -177°; O2-C3-O8-C9 69°,0.047
4,C1-O2-C3-C4 -151°; O2-C3-C4-N5 70°; C3-C4-N5-H18 -62°; O2-C3-O6-C7 -171°; O2-C3-O8-C9 -53°,0.068
5,C1-O2-C3-C4 -180°; O2-C3-C4-N5 171°; C3-C4-N5-H18 178°; O2-C3-O6-C7 -68°; O2-C3-O8-C9 68°,0.068

**C/C=C/[C@@H]1C[C@@H]1CO**

conformer,shape,relative energy (eV)
1,C2-C3-C4-C5 -154°; C5-C6-C7-O8 -145°; C6-C7-O8-H20 54°,0.000
2,C2-C3-C4-C5 -11°; C5-C6-C7-O8 -150°; C6-C7-O8-H20 62°,0.039
3,C2-C3-C4-C5 -26°; C5-C6-C7-O8 81°; C6-C7-O8-H20 -52°,0.075
4,C2-C3-C4-C5 -27°; C5-C6-C7-O8 -22°; C6-C7-O8-H20 -59°,0.089
5,C2-C3-C4-C5 129°; C5-C6-C7-O8 -24°; C6-C7-O8-H20 -65°,0.117

**C/C=C\[C@@H]1C[C@H]1CO**

conformer,shape,relative energy (eV)
1,C2-C3-C4-C5 -146°; C5-C6-C7-O8 152°; C6-C7-O8-H20 -47°,0.000
2,C2-C3-C4-C5 147°; C5-C6-C7-O8 -83°; C6-C7-O8-H20 50°,0.077
3,C2-C3-C4-C5 -76°; C5-C6-C7-O8 152°; C6-C7-O8-H20 -53°,0.078
4,C2-C3-C4-C5 -74°; C5-C6-C7-O8 -82°; C6-C7-O8-H20 49°,0.081
5,C2-C3-C4-C5 148°; C5-C6-C7-O8 34°; C6-C7-O8-H20 -73°,0.125

**CC(=O)N[C@H]1C=C[C@@H](C=O)C=C1**

conformer,shape,relative energy (eV)
1,C1-C2-N4-C5 -174°; C2-N4-C5-C6 87°; C7-C8-C9-O10 -120°,0.000
2,C1-C2-N4-C5 -175°; C2-N4-C5-C6 83°; C7-C8-C9-O10 128°,0.014
3,C1-C2-N4-C5 -178°; C2-N4-C5-C6 122°; C7-C8-C9-O10 -1°,0.022
4,C1-C2-N4-C5 -174°; C2-N4-C5-C6 103°; C7-C8-C9-O10 -4°,0.024

**CC(C)(C)CC#CCCN**

conformer,shape,relative energy (eV)
1,C1-C2-C5-C6 -60°; C7-C8-C9-N10 -59°; C8-C9-N10-H26 56°,0.000
2,C1-C2-C5-C6 60°; C7-C8-C9-N10 -60°; C8-C9-N10-H26 -61°,0.007
3,C1-C2-C5-C6 61°; C7-C8-C9-N10 180°; C8-C9-N10-H26 59°,0.036
4,C1-C2-C5-C6 -180°; C7-C8-C9-N10 -180°; C8-C9-N10-H26 -59°,0.041
5,C1-C2-C5-C6 61°; C7-C8-C9-N10 -180°; C8-C9-N10-H26 173°,0.044